**Conformers of N#C[C@](O)(C[C@@H]1CO1)c1ccc([N+](=O)[O-])cc1, calculated (gas phase, atoms numbered as in the SMILES, hydrogens last, from a machine-learned potential, ±0.1 kcal/mol)**

conformer,shape,ΔE (kcal/mol)
1,C2-C3-O4-H18 -82°; C2-C3-C5-C6 55°; C3-C5-C6-C7 129°; C2-C3-C9-C10 -144°; C11-C12-N13-O14 -178°; hydrogen bond O4-H···O8 1.93 Å,0.00
2,C2-C3-O4-H18 61°; C2-C3-C5-C6 59°; C3-C5-C6-C7 -92°; C2-C3-C9-C10 27°; C11-C12-N13-O14 -179°,2.56
3,C2-C3-O4-H18 63°; C2-C3-C5-C6 179°; C3-C5-C6-C7 152°; C2-C3-C9-C10 36°; C11-C12-N13-O14 2°,2.72